Enthalpies of homolysis, calculated (gas phase, 298.15 K, ±2 kJ/mol)

**C=NOC(=O)Cc1cccs1**

bond	radicals formed	enthalpy of homolysis (kJ/mol)
N-O	C=[N] + [O]C(=O)Cc1cccs1	206
C-O	C=N[O] + O=[C]Cc1cccs1	299
C-C	C=NO[C]=O + [CH2]c1cccs1	313
C-H	C=NOC(=O)[CH]c1cccs1 + hydrogen atom ([H])	334
C-C	[CH2]C(=O)ON=C + [c]1cccs1	429
C-H	[CH]=NOC(=O)Cc1cccs1 + hydrogen atom ([H])	438
C-H	C=NOC(=O)Cc1c[c]cs1 + hydrogen atom ([H])	483
C-H	C=NOC(=O)Cc1[c]ccs1 + hydrogen atom ([H])	485
C-H	C=NOC(=O)Cc1cc[c]s1 + hydrogen atom ([H])	493

**CC#CC=NOC(=O)CB(O)O**

bond	radicals formed	enthalpy of homolysis (kJ/mol)
N-O	CC#CC=[N] + [O]C(=O)CB(O)O	226
C-O	CC#CC=N[O] + O=[C]CB(O)O	310
C-H	[CH2]C#CC=NOC(=O)CB(O)O + hydrogen atom ([H])	372
C-C	CC#CC=NO[C]=O + [CH2]B(O)O	386
C-H	CC#CC=NOC(=O)[CH]B(O)O + hydrogen atom ([H])	395
C-H	CC#C[C]=NOC(=O)CB(O)O + hydrogen atom ([H])	415
C-B	[CH2]C(=O)ON=CC#CC + O[B]O	441
O-H	CC#CC=NOC(=O)CB([O])O + hydrogen atom ([H])	490
C-C	methyl radical ([CH3]) + [C]#CC=NOC(=O)CB(O)O	538
C-C	[C]#CC + [CH]=NOC(=O)CB(O)O	558
B-O	CC#CC=NOC(=O)C[B]O + hydroxyl radical ([OH])	633

**CC#CC=NOC(=O)C[SiH3]**

bond	radicals formed	enthalpy of homolysis (kJ/mol)
N-O	CC#CC=[N] + [O]C(=O)C[SiH3]	218
C-O	CC#CC=N[O] + O=[C]C[SiH3]	300
C-Si	[CH2]C(=O)ON=CC#CC + [SiH3]	351
C-H	[CH2]C#CC=NOC(=O)C[SiH3] + hydrogen atom ([H])	370
C-C	CC#CC=NO[C]=O + [CH2][SiH3]	377
Si-H	CC#CC=NOC(=O)C[SiH2] + hydrogen atom ([H])	387
C-H	CC#CC=NOC(=O)[CH][SiH3] + hydrogen atom ([H])	403
C-H	CC#C[C]=NOC(=O)C[SiH3] + hydrogen atom ([H])	415
C-C	methyl radical ([CH3]) + [C]#CC=NOC(=O)C[SiH3]	534
C-C	[C]#CC + [CH]=NOC(=O)C[SiH3]	547

**CC#CC=NOC(=O)Cc1ccc(C)cc1**

bond	radicals formed	enthalpy of homolysis (kJ/mol)
N-O	CC#CC=[N] + Cc1ccc(CC([O])=O)cc1	221
C-O	CC#CC=N[O] + Cc1ccc(C[C]=O)cc1	304
C-C	CC#CC=NO[C]=O + [CH2]c1ccc(C)cc1	330
C-H	CC#CC=NOC(=O)[CH]c1ccc(C)cc1 + hydrogen atom ([H])	354
C-H	[CH2]C#CC=NOC(=O)Cc1ccc(C)cc1 + hydrogen atom ([H])	371
C-H	[CH2]c1ccc(CC(=O)ON=CC#CC)cc1 + hydrogen atom ([H])	373
C-C	[CH2]C(=O)ON=CC#CC + Cc1cc[c]cc1	416
C-H	CC#C[C]=NOC(=O)Cc1ccc(C)cc1 + hydrogen atom ([H])	422
C-C	CC#CC=NOC(=O)Cc1cc[c]cc1 + methyl radical ([CH3])	433
C-H	CC#CC=NOC(=O)Cc1c[c]c(C)cc1 + hydrogen atom ([H])	471
C-H	CC#CC=NOC(=O)Cc1[c]cc(C)cc1 + hydrogen atom ([H])	472
C-C	methyl radical ([CH3]) + [C]#CC=NOC(=O)Cc1ccc(C)cc1	535
C-C	[C]#CC + [CH]=NOC(=O)Cc1ccc(C)cc1	549

**CC#CC=NOC(=O)Cc1ccc(Cl)cc1**

bond	radicals formed	enthalpy of homolysis (kJ/mol)
N-O	CC#CC=[N] + [O]C(=O)Cc1ccc(Cl)cc1	226
C-O	CC#CC=N[O] + O=[C]Cc1ccc(Cl)cc1	308
C-C	CC#CC=NO[C]=O + [CH2]c1ccc(Cl)cc1	332
C-H	CC#CC=NOC(=O)[CH]c1ccc(Cl)cc1 + hydrogen atom ([H])	356
C-H	[CH2]C#CC=NOC(=O)Cc1ccc(Cl)cc1 + hydrogen atom ([H])	372
C-Cl	CC#CC=NOC(=O)Cc1cc[c]cc1 + chlorine atom ([Cl])	409
C-C	[CH2]C(=O)ON=CC#CC + Clc1cc[c]cc1	419
C-H	CC#C[C]=NOC(=O)Cc1ccc(Cl)cc1 + hydrogen atom ([H])	421
C-H	CC#CC=NOC(=O)Cc1[c]cc(Cl)cc1 + hydrogen atom ([H])	473
C-H	CC#CC=NOC(=O)Cc1c[c]c(Cl)cc1 + hydrogen atom ([H])	478
C-C	methyl radical ([CH3]) + [C]#CC=NOC(=O)Cc1ccc(Cl)cc1	539
C-C	[C]#CC + [CH]=NOC(=O)Cc1ccc(Cl)cc1	553

**CC(=O)C=NOC(=O)CB(O)O**

bond	radicals formed	enthalpy of homolysis (kJ/mol)
N-O	CC(=O)C=[N] + [O]C(=O)CB(O)O	218
C-O	CC(=O)C=N[O] + O=[C]CB(O)O	303
C-C	methyl radical ([CH3]) + O=[C]C=NOC(=O)CB(O)O	369
C-C	acetyl radical (C[C]=O) + [CH]=NOC(=O)CB(O)O	383
C-C	CC(=O)C=NO[C]=O + [CH2]B(O)O	390
C-H	CC(=O)C=NOC(=O)[CH]B(O)O + hydrogen atom ([H])	393
C-H	[CH2]C(=O)C=NOC(=O)CB(O)O + hydrogen atom ([H])	401
C-B	[CH2]C(=O)ON=CC(C)=O + O[B]O	438
C-H	CC(=O)[C]=NOC(=O)CB(O)O + hydrogen atom ([H])	440
O-H	CC(=O)C=NOC(=O)CB([O])O + hydrogen atom ([H])	490
B-O	CC(=O)C=NOC(=O)C[B]O + hydroxyl radical ([OH])	632

**CC(=O)C=NOC(=O)Cc1ccco1**

bond	radicals formed	enthalpy of homolysis (kJ/mol)
N-O	CC(=O)C=[N] + [O]C(=O)Cc1ccco1	211
C-O	CC(=O)C=N[O] + O=[C]Cc1ccco1	297
C-C	CC(=O)C=NO[C]=O + [CH2]c1ccco1	315
C-H	CC(=O)C=NOC(=O)[CH]c1ccco1 + hydrogen atom ([H])	327
C-C	methyl radical ([CH3]) + O=[C]C=NOC(=O)Cc1ccco1	373
C-C	acetyl radical (C[C]=O) + [CH]=NOC(=O)Cc1ccco1	374
C-H	[CH2]C(=O)C=NOC(=O)Cc1ccco1 + hydrogen atom ([H])	401
C-H	CC(=O)[C]=NOC(=O)Cc1ccco1 + hydrogen atom ([H])	443
C-C	[CH2]C(=O)ON=CC(C)=O + [c]1ccco1	445
C-H	CC(=O)C=NOC(=O)Cc1c[c]co1 + hydrogen atom ([H])	502
C-H	CC(=O)C=NOC(=O)Cc1[c]cco1 + hydrogen atom ([H])	502
C-H	CC(=O)C=NOC(=O)Cc1cc[c]o1 + hydrogen atom ([H])	503

**CC(=O)C=NOC(=O)Cc1cccs1**

bond	radicals formed	enthalpy of homolysis (kJ/mol)
N-O	CC(=O)C=[N] + [O]C(=O)Cc1cccs1	211
C-O	CC(=O)C=N[O] + O=[C]Cc1cccs1	296
C-C	CC(=O)C=NO[C]=O + [CH2]c1cccs1	318
C-H	CC(=O)C=NOC(=O)[CH]c1cccs1 + hydrogen atom ([H])	332
C-C	methyl radical ([CH3]) + O=[C]C=NOC(=O)Cc1cccs1	373
C-C	acetyl radical (C[C]=O) + [CH]=NOC(=O)Cc1cccs1	374
C-H	[CH2]C(=O)C=NOC(=O)Cc1cccs1 + hydrogen atom ([H])	402
C-C	[CH2]C(=O)ON=CC(C)=O + [c]1cccs1	428
C-H	CC(=O)[C]=NOC(=O)Cc1cccs1 + hydrogen atom ([H])	441
C-H	CC(=O)C=NOC(=O)Cc1c[c]cs1 + hydrogen atom ([H])	484
C-H	CC(=O)C=NOC(=O)Cc1[c]ccs1 + hydrogen atom ([H])	485
C-H	CC(=O)C=NOC(=O)Cc1cc[c]s1 + hydrogen atom ([H])	493